Bond lengths and angles, calculated (gas phase, atoms numbered as in the SMILES, hydrogens last)

C=CCC[C@@H](C)OC(=O)Cc1ccc(F)cc1

bond: length (Å)
C1=C2: 1.332
C2-C3: 1.497
C3-C4: 1.530
C4-C5: 1.515
C5-C6: 1.512
C5-O7: 1.450
O7-C8: 1.341
C8=O9: 1.204
C8-C10: 1.512
C10-C11: 1.509
C11:C12: 1.394
C12:C13: 1.391
C13:C14: 1.383
C14-F15: 1.343
C14:C16: 1.383
C16:C17: 1.390
C17:C11: 1.394

angle: value (degrees)
C1-C2-C3: 124.2
C2-C3-C4: 112.6
C3-C4-C5: 113.5
C4-C5-C6: 113.1
C4-C5-O7: 106.0
C6-C5-O7: 109.4
C5-O7-C8: 116.4
O7-C8-O9: 124.7
O7-C8-C10: 110.6
O9-C8-C10: 124.6
C8-C10-C11: 109.5
C10-C11-C12: 120.8
C10-C11-C17: 120.2
C12-C11-C17: 118.9

C=CCC[C@@H](C)OC(=O)Cc1cccs1

bond: length (Å)
C1=C2: 1.332
C2-C3: 1.495
C3-C4: 1.528
C4-C5: 1.514
C5-C6: 1.512
C5-O7: 1.449
O7-C8: 1.338
C8=O9: 1.204
C8-C10: 1.514
C10-C11: 1.499
C11:C12: 1.368
C12:C13: 1.422
C13:C14: 1.365
C14:S15: 1.712
S15:C11: 1.719

angle: value (degrees)
C1-C2-C3: 124.7
C2-C3-C4: 112.1
C3-C4-C5: 112.9
C4-C5-C6: 113.5
C4-C5-O7: 105.7
C6-C5-O7: 109.2
C5-O7-C8: 116.9
O7-C8-O9: 124.8
O7-C8-C10: 110.5
O9-C8-C10: 124.7
C8-C10-C11: 111.1
C10-C11-C12: 127.1
C10-C11-S15: 122.0
C12-C11-S15: 110.9